Computed positions (Å), a relaxed molecule. Atoms in the order of the SMILES, hydrogens last

# COC(=O)[C@H]1C[C@@H]1OC(C)=O

C1: at (1.257, 3.584, -0.281)
O2: at (0.314, 2.549, 0.023)
C3: at (0.283, 1.553, -0.872)
O4: at (0.965, 1.520, -1.868)
C5: at (-0.677, 0.500, -0.483)
C6: at (-1.311, -0.316, -1.597)
C7: at (-0.250, -0.914, -0.770)
O8: at (-0.669, -1.904, 0.137)
C9: at (0.171, -2.098, 1.185)
C10: at (-0.356, -3.165, 2.094)
O11: at (1.189, -1.480, 1.334)
H12: at (2.263, 3.175, -0.325)
H13: at (1.017, 4.044, -1.236)
H14: at (1.169, 4.302, 0.526)
H15: at (-1.252, 0.665, 0.413)
H16: at (-1.050, -0.033, -2.605)
H17: at (-2.322, -0.652, -1.424)
H18: at (0.739, -1.056, -1.178)
H19: at (-1.313, -2.853, 2.506)
H20: at (-0.523, -4.081, 1.531)
H21: at (0.354, -3.338, 2.893)